Calculated electron affinities of radicals (gas phase, 298.15 K, ±0.5 kcal/mol)

radical	anion	electron affinity (kcal/mol)
[O]CCC=CC=CC=O	O=CC=CC=CCC[O-]	56.5